**Bond lengths and angles (computed, gas phase, atoms numbered as in the SMILES, hydrogens last)**

O=C(O)[C@H]1C[C@@H]1/C=C/C1CC1:

bond: length (Å)
- O1=C2: 1.206
- C2-O3: 1.350
- C2-C4: 1.473
- C4-C5: 1.513
- C5-C6: 1.485
- C6-C7: 1.481
- C7=C8: 1.335
- C8-C9: 1.471
- C9-C10: 1.509
- C10-C11: 1.497
- C6-C4: 1.524
- C11-C9: 1.510
- O3-H12: 0.965
- C4-H13: 1.078
- C5-H14: 1.079
- C5-H15: 1.079
- C6-H16: 1.083
- C7-H17: 1.085
- C8-H18: 1.087
- C9-H19: 1.081
- C10-H20: 1.080
- C10-H21: 1.079
- C11-H22: 1.080
- C11-H23: 1.079

angle: value (degrees)
- O1-C2-O3: 122.5
- O1-C2-C4: 125.4
- O3-C2-C4: 112.1
- C2-C4-C5: 116.9
- C2-C4-C6: 116.6
- C5-C4-C6: 58.5
- C4-C5-C6: 61.1
- C5-C6-C7: 122.1
- C5-C6-C4: 60.4
- C7-C6-C4: 118.6
- C6-C7-C8: 124.8
- C7-C8-C9: 124.7
- C8-C9-C10: 118.8
- C8-C9-C11: 118.7

O=C(O)[C@H]1C[C@@H]1/C=C\C1CC1:

bond: length (Å)
- O1=C2: 1.206
- C2-O3: 1.349
- C2-C4: 1.473
- C4-C5: 1.507
- C5-C6: 1.492
- C6-C7: 1.473
- C7=C8: 1.338
- C8-C9: 1.472
- C9-C10: 1.510
- C10-C11: 1.497
- C6-C4: 1.526
- C11-C9: 1.510
- O3-H12: 0.966
- C4-H13: 1.078
- C5-H14: 1.079
- C5-H15: 1.080
- C6-H16: 1.080
- C7-H17: 1.085
- C8-H18: 1.085
- C9-H19: 1.080
- C10-H20: 1.080
- C10-H21: 1.079
- C11-H22: 1.079
- C11-H23: 1.080

angle: value (degrees)
- O1-C2-O3: 122.6
- O1-C2-C4: 125.4
- O3-C2-C4: 112.1
- C2-C4-C5: 117.1
- C2-C4-C6: 115.9
- C5-C4-C6: 59.0
- C4-C5-C6: 61.2
- C5-C6-C7: 119.9
- C5-C6-C4: 59.9
- C7-C6-C4: 117.9
- C6-C7-C8: 125.9
- C7-C8-C9: 126.8
- C8-C9-C10: 118.5
- C8-C9-C11: 118.2